Enthalpies of isomers, calculated (gas phase, 298.15 K)

C14H15N3OS2 (±0.3 kcal/mol)

isomer	enthalpy above the lowest of these (kcal/mol)
O=C(Nc1csc2ncccc12)[C@@H]1C[C@@H]2CCS[C@H]2N1	13.7
O=C(Nc1csc2ncccc12)[C@@H]1C[C@H]2CCS[C@@H]2N1	10.3
O=C(Nc1csc2ncccc12)[C@@H]1C[C@H]2CCS[C@H]2N1	1.9
O=C(Nc1csc2ncccc12)[C@@H]1C[C@@H]2CCS[C@@H]2N1	0.0

C12H11N3O (±0.7 kcal/mol)

isomer	enthalpy above the lowest of these (kcal/mol)
C=Cc1cccc(NC(=O)c2ncc[nH]2)c1	11.7
NC(=O)c1ccnc(Cc2ccccc2)n1	0.0

C6H14N2 (±0.4 kcal/mol)

isomer	enthalpy above the lowest of these (kcal/mol)
CN(C)N1CCCC1	33.1
CN(C)[C@@H]1CCNC1	15.5
NNC1CCCCC1	13.4
CN(C)[C@@H]1CCCN1	12.1
CC(C)N1CCNC1	9.9
CCN1CCCNC1	9.3
C[C@@H]1CCNCN1C	7.9
CN1CC[C@@H](CN)C1	7.7
CC1NCCCCN1	5.8
CCN1CC[C@@H](N)C1	5.1
C[C@@H]1CCN(CN)C1	4.2
NC[C@@H]1CCCNC1	0.0